# Conformers, computed (isolated molecules, atoms numbered as in the SMILES, hydrogens last, from a machine-learned potential, ±0.004 eV)

## O=C(O)c1nc(F)oc1C(=O)O/C=N/[C@H]1CCCCOC1

conformer,shape,relative energy (eV)
1,O1-C2-O3-H22 -179°; O1-C2-C4-N5 0°; O8-C9-C10-O11 179°; C9-C10-O12-C13 179°; C10-O12-C13-N14 179°; hydrogen bond O3-H···O11 1.71 Å,0.000
2,O1-C2-O3-H22 180°; O1-C2-C4-N5 -178°; O8-C9-C10-O11 -24°; C9-C10-O12-C13 -50°; C10-O12-C13-N14 -20°; hydrogen bond O3-H···N5 2.08 Å,0.006
3,O1-C2-O3-H22 0°; O1-C2-C4-N5 -144°; O8-C9-C10-O11 22°; C9-C10-O12-C13 -168°; C10-O12-C13-N14 -168°,0.018
4,O1-C2-O3-H22 -180°; O1-C2-C4-N5 0°; O8-C9-C10-O11 -179°; C9-C10-O12-C13 -180°; C10-O12-C13-N14 -180°; hydrogen bond O3-H···O11 1.71 Å,0.033
5,O1-C2-O3-H22 180°; O1-C2-C4-N5 0°; O8-C9-C10-O11 -180°; C9-C10-O12-C13 -179°; C10-O12-C13-N14 -179°; hydrogen bond O3-H···O11 1.71 Å,0.068

## O=C(O)c1nc(F)oc1C(=O)O/C=N\[C@H]1CCCCOC1

conformer,shape,relative energy (eV)
1,O1-C2-O3-H22 179°; O1-C2-C4-N5 -42°; O8-C9-C10-O11 8°; C9-C10-O12-C13 -173°; C10-O12-C13-N14 -136°; hydrogen bond O3-H···O20 1.76 Å,0.000
2,O1-C2-O3-H22 -180°; O1-C2-C4-N5 179°; O8-C9-C10-O11 -3°; C9-C10-O12-C13 -179°; C10-O12-C13-N14 178°; hydrogen bond O3-H···N5 2.04 Å,0.013
3,O1-C2-O3-H22 -179°; O1-C2-C4-N5 178°; O8-C9-C10-O11 -1°; C9-C10-O12-C13 -179°; C10-O12-C13-N14 -176°; hydrogen bond O3-H···N5 2.04 Å,0.032
4,O1-C2-O3-H22 178°; O1-C2-C4-N5 -174°; O8-C9-C10-O11 11°; C9-C10-O12-C13 -177°; C10-O12-C13-N14 -177°; hydrogen bond O3-H···N5 2.05 Å,0.110

## O=C(O)c1nc(/N=C/C#Cc2nnns2)ns1

conformer,shape,relative energy (eV)
1,O1-C2-O3-H18 180°; O1-C2-C4-N5 180°; N5-C6-N7-C8 -155°; hydrogen bond O3-H···N5 2.16 Å,0.000
2,O1-C2-O3-H18 0°; O1-C2-C4-N5 -180°; N5-C6-N7-C8 0°,0.028
3,O1-C2-O3-H18 0°; O1-C2-C4-N5 1°; N5-C6-N7-C8 -1°,0.057

## O=C(O)c1nc(/N=C\C#Cc2nnns2)ns1

conformer,shape,relative energy (eV)
1,O1-C2-O3-H18 -180°; O1-C2-C4-N5 180°; N5-C6-N7-C8 133°; hydrogen bond O3-H···N5 2.16 Å,0.000
2,O1-C2-O3-H18 0°; O1-C2-C4-N5 5°; N5-C6-N7-C8 -29°,0.034
3,O1-C2-O3-H18 0°; O1-C2-C4-N5 -5°; N5-C6-N7-C8 35°,0.035
4,O1-C2-O3-H18 -1°; O1-C2-C4-N5 178°; N5-C6-N7-C8 40°,0.044
5,O1-C2-O3-H18 180°; O1-C2-C4-N5 -179°; N5-C6-N7-C8 -83°; hydrogen bond O3-H···N5 2.16 Å,0.048

## O=C(O)c1nc(NC[C@H]2CCCN[C@H]3C[C@@H](C(F)F)C[C@H]23)c[nH]1

conformer,shape,relative energy (eV)
1,O1-C2-O3-H24 180°; O1-C2-C4-N5 180°; N5-C6-N7-C8 -163°; C6-N7-C8-C9 180°; N7-C8-C9-C10 65°; hydrogen bond O3-H···N5 2.16 Å,0.000
2,O1-C2-O3-H24 180°; O1-C2-C4-N5 179°; N5-C6-N7-C8 -155°; C6-N7-C8-C9 -113°; N7-C8-C9-C10 61°; hydrogen bond O3-H···N5 2.17 Å,0.015
3,O1-C2-O3-H24 180°; O1-C2-C4-N5 179°; N5-C6-N7-C8 -159°; C6-N7-C8-C9 66°; N7-C8-C9-C10 64°; hydrogen bond O3-H···N5 2.17 Å,0.023
4,O1-C2-O3-H24 -180°; O1-C2-C4-N5 179°; N5-C6-N7-C8 -20°; C6-N7-C8-C9 177°; N7-C8-C9-C10 171°; hydrogen bond O3-H···N5 2.17 Å,0.044
5,O1-C2-O3-H24 -174°; O1-C2-C4-N5 -176°; N5-C6-N7-C8 46°; C6-N7-C8-C9 -82°; N7-C8-C9-C10 -37°; hydrogen bond O3-H···N13 1.93 Å,0.048

## O=C(O)c1nc(NC[C@H]2CCCN[C@@H]3C[C@H](C(F)F)C[C@@H]23)c[nH]1

conformer,shape,relative energy (eV)
1,O1-C2-O3-H24 -180°; O1-C2-C4-N5 180°; N5-C6-N7-C8 -160°; C6-N7-C8-C9 -155°; N7-C8-C9-C10 -72°; hydrogen bond O3-H···N5 2.17 Å,0.000
2,O1-C2-O3-H24 180°; O1-C2-C4-N5 -179°; N5-C6-N7-C8 157°; C6-N7-C8-C9 -67°; N7-C8-C9-C10 169°; hydrogen bond O3-H···N5 2.17 Å,0.068
3,O1-C2-O3-H24 180°; O1-C2-C4-N5 180°; N5-C6-N7-C8 -27°; C6-N7-C8-C9 176°; N7-C8-C9-C10 157°; hydrogen bond O3-H···N5 2.18 Å,0.101
4,O1-C2-O3-H24 0°; O1-C2-C4-N5 179°; N5-C6-N7-C8 -151°; C6-N7-C8-C9 68°; N7-C8-C9-C10 61°,0.103
5,O1-C2-O3-H24 -180°; O1-C2-C4-N5 179°; N5-C6-N7-C8 -13°; C6-N7-C8-C9 85°; N7-C8-C9-C10 52°; hydrogen bond O3-H···N5 2.17 Å,0.135